Calculated effects of one substituent (gas phase, 298.15 K, ±0.6 kcal/mol):

Bond dissociation enthalpy:

substituent: molecule | product | bond dissociation enthalpy (kcal/mol)
cyclobutyl: C=C(C)CC(=O)OC(C)CC1CCC1 | C=C(C)CC(=O)O[CH]C + [CH2]C1CCC1 | 88.7
allyl: C=CCCC(C)OC(=O)CC(=C)C | [CH2]CC=C + C=C(C)CC(=O)O[CH]C | 89.4
H: C=C(C)CC(=O)OC(C)C | C=C(C)CC(=O)O[CH]C + [CH3] | 89.6
4-chlorophenyl: C=C(C)CC(=O)OC(C)Cc1ccc(Cl)cc1 | C=C(C)CC(=O)O[CH]C + [CH2]c1ccc(Cl)cc1 | 78.4
phenyl: C=C(C)CC(=O)OC(C)Cc1ccccc1 | C=C(C)CC(=O)O[CH]C + [CH2]c1ccccc1 | 79.1
2-oxopropyl: C=C(C)CC(=O)OC(C)CCC(C)=O | C=C(C)CC(=O)O[CH]C + [CH2]CC(C)=O | 88.9

Proton affinity:

substituent: molecule | product | proton affinity (kcal/mol)
silyl: O=CN(C[SiH3])CC(F)(F)F | [OH+]=CN(C[SiH3])CC(F)(F)F | 206.0
carboxymethyl: O=CN(CCC(=O)O)CC(F)(F)F | O=C(O)CCN(C=[OH+])CC(F)(F)F | 213.4
H: CN(C=O)CC(F)(F)F | CN(C=[OH+])CC(F)(F)F | 203.4
4-cyanophenyl: N#Cc1ccc(CN(C=O)CC(F)(F)F)cc1 | N#Cc1ccc(CN(C=[OH+])CC(F)(F)F)cc1 | 200.8
oxiranyl: O=CN(CC1CO1)CC(F)(F)F | [OH+]=CN(CC1CO1)CC(F)(F)F | 209.4
hydroxy: O=CN(CO)CC(F)(F)F | OCN(C=[OH+])CC(F)(F)F | 200.4
hydroxymethyl: O=CN(CCO)CC(F)(F)F | OCCN(C=[OH+])CC(F)(F)F | 208.0
2-hydroxyethyl: O=CN(CCCO)CC(F)(F)F | OCCCN(C=[OH+])CC(F)(F)F | 215.4

isopropyl: CC(C)c1cccc(C(=O)CC(F)(F)F)c1 | CC(C)c1cccc(C(=[OH+])CC(F)(F)F)c1 | 202.1
trifluoromethyl: O=C(CC(F)(F)F)c1cccc(C(F)(F)F)c1 | [OH+]=C(CC(F)(F)F)c1cccc(C(F)(F)F)c1 | 193.0
dimethylamino: CN(C)c1cccc(C(=O)CC(F)(F)F)c1 | CN(C)c1cccc(C(=[OH+])CC(F)(F)F)c1 | 204.0
cyclopropyl: O=C(CC(F)(F)F)c1cccc(C2CC2)c1 | [OH+]=C(CC(F)(F)F)c1cccc(C2CC2)c1 | 201.9
hydroxy: O=C(CC(F)(F)F)c1cccc(O)c1 | Oc1cccc(C(=[OH+])CC(F)(F)F)c1 | 198.6
vinyl: C=Cc1cccc(C(=O)CC(F)(F)F)c1 | C=Cc1cccc(C(=[OH+])CC(F)(F)F)c1 | 200.4
methyl: Cc1cccc(C(=O)CC(F)(F)F)c1 | Cc1cccc(C(=[OH+])CC(F)(F)F)c1 | 201.2
amino: Nc1cccc(C(=O)CC(F)(F)F)c1 | Nc1cccc(C(=[OH+])CC(F)(F)F)c1 | 203.0
cyano: N#Cc1cccc(C(=O)CC(F)(F)F)c1 | N#Cc1cccc(C(=[OH+])CC(F)(F)F)c1 | 190.1
carboxy: O=C(O)c1cccc(C(=O)CC(F)(F)F)c1 | O=C(O)c1cccc(C(=[OH+])CC(F)(F)F)c1 | 196.4
mercapto: O=C(CC(F)(F)F)c1cccc(S)c1 | [OH+]=C(CC(F)(F)F)c1cccc(S)c1 | 198.0
nitro: O=C(CC(F)(F)F)c1cccc([N+](=O)[O-])c1 | O=[N+]([O-])c1cccc(C(=[OH+])CC(F)(F)F)c1 | 189.9
acetoxy: CC(=O)Oc1cccc(C(=O)CC(F)(F)F)c1 | CC(=O)Oc1cccc(C(=[OH+])CC(F)(F)F)c1 | 199.9
tert-butyl: CC(C)(C)c1cccc(C(=O)CC(F)(F)F)c1 | CC(C)(C)c1cccc(C(=[OH+])CC(F)(F)F)c1 | 202.9
H: O=C(CC(F)(F)F)c1ccccc1 | [OH+]=C(CC(F)(F)F)c1ccccc1 | 199.0
methoxycarbonyl: COC(=O)c1cccc(C(=O)CC(F)(F)F)c1 | COC(=O)c1cccc(C(=[OH+])CC(F)(F)F)c1 | 198.3
fluoro: O=C(CC(F)(F)F)c1cccc(F)c1 | [OH+]=C(CC(F)(F)F)c1cccc(F)c1 | 195.0
hydroxymethyl: O=C(CC(F)(F)F)c1cccc(CO)c1 | OCc1cccc(C(=[OH+])CC(F)(F)F)c1 | 202.9
ethyl: CCc1cccc(C(=O)CC(F)(F)F)c1 | CCc1cccc(C(=[OH+])CC(F)(F)F)c1 | 201.6
carbamoyl: NC(=O)c1cccc(C(=O)CC(F)(F)F)c1 | NC(=O)c1cccc(C(=[OH+])CC(F)(F)F)c1 | 196.8